Bonds broken and formed (computed, gas phase, 298.15 K, bond dissociation enthalpies in kJ/mol, from a machine-learned potential, ±2 kJ/mol)

Nc1cccn1C=O + Cl (hydrogen chloride) -> O=CCl + Nc1ccc[nH]1
Broken: C-N in Nc1cccn1C=O 293.4, Cl-H in Cl (hydrogen chloride) 431.1
Formed: C-Cl in O=CCl 347.1, N-H in Nc1ccc[nH]1 329.3
ΔH = 724.5 - 676.4 = 48.1 kJ/mol

Nc1ccnnc1Br + ClCl (chlorine) -> NCl + Clc1ccnnc1Br
Broken: N-C in Nc1ccnnc1Br 455.0, Cl-Cl in ClCl (chlorine) 242.0
Formed: N-Cl in NCl 256.4, C-Cl in Clc1ccnnc1Br 392.7
ΔH = 697.0 - 649.1 = 47.9 kJ/mol